Computed conformers (gas phase, atoms numbered as in the SMILES, hydrogens last, ±0.1 kcal/mol)

CC[C@@H]1C[C@H](NO)C[C@H](Nc2cnncn2)C1

conformer: shape | ΔE (kcal/mol)
- 1: C1-C2-C3-C4 -64°; C4-C5-N6-O7 74°; C5-N6-O7-H28 -125°; C8-C9-N10-C11 159°; C9-N10-C11-C12 173°; C2 on C3 equatorial; N6 on C5 equatorial; N10 on C9 equatorial | 0.00
- 2: C1-C2-C3-C4 -174°; C4-C5-N6-O7 -178°; C5-N6-O7-H28 -125°; C8-C9-N10-C11 160°; C9-N10-C11-C12 177°; C2 on C3 equatorial; N6 on C5 equatorial; N10 on C9 equatorial | 0.13
- 3: C1-C2-C3-C4 -174°; C4-C5-N6-O7 -72°; C5-N6-O7-H28 126°; C8-C9-N10-C11 77°; C9-N10-C11-C12 -174°; C2 on C3 equatorial; N6 on C5 equatorial; N10 on C9 equatorial | 0.37
- 4: C1-C2-C3-C4 -174°; C4-C5-N6-O7 55°; C5-N6-O7-H28 124°; C8-C9-N10-C11 76°; C9-N10-C11-C12 -176°; C2 on C3 equatorial; N6 on C5 equatorial; N10 on C9 equatorial | 0.47

CC[C@@H]1C[C@](O)(N(C)C)CC[C@H]1OC

- 1: C1-C2-C3-C4 69°; C4-C5-O6-H23 -167°; C4-C5-N7-C8 -77°; C11-C12-O13-C14 -75°; C2 on C3 equatorial; O6 on C5 axial; N7 on C5 equatorial; O13 on C12 equatorial | 0.00
- 2: C1-C2-C3-C4 66°; C4-C5-O6-H23 -73°; C4-C5-N7-C8 -48°; C11-C12-O13-C14 -74°; C2 on C3 equatorial; O6 on C5 axial; N7 on C5 equatorial; O13 on C12 equatorial | 0.04
- 3: C1-C2-C3-C4 -65°; C4-C5-O6-H23 -75°; C4-C5-N7-C8 -47°; C11-C12-O13-C14 63°; C2 on C3 equatorial; O6 on C5 axial; N7 on C5 equatorial; O13 on C12 equatorial | 1.07
- 4: C1-C2-C3-C4 -64°; C4-C5-O6-H23 50°; C4-C5-N7-C8 -178°; C11-C12-O13-C14 -78°; C2 on C3 equatorial; O6 on C5 axial; N7 on C5 equatorial; O13 on C12 equatorial | 1.29
- 5: C1-C2-C3-C4 68°; C4-C5-O6-H23 -167°; C4-C5-N7-C8 -77°; C11-C12-O13-C14 61°; C2 on C3 equatorial; O6 on C5 axial; N7 on C5 equatorial; O13 on C12 equatorial | 1.31